Vibrations of NC[C@@H](Cc1ccncc1)C(=O)O, C9H12N2O2, computed (gas phase, harmonic):

Frequencies (harmonic, cm-1): 35, 56, 77, 116, 165, 221, 223, 295, 314, 373, 385, 388, 426, 489, 539, 574, 650, 679, 734, 768, 787, 817, 853, 880, 901, 928, 976, 984, 988, 1008, 1012, 1050, 1074, 1093, 1097, 1112, 1173, 1226, 1233, 1242, 1252, 1282, 1290, 1331, 1371, 1374, 1391, 1428, 1447, 1485, 1499, 1517, 1531, 1607, 1647, 1657, 1818, 3008, 3026, 3056, 3098, 3121, 3165, 3175, 3183, 3215, 3294, 3511, 3598
Zero-point energy: 546 kJ/mol
Entropy at 298.15 K (vibrations below 60 cm^-1 counted as 60): 448.2 J/(mol K)
Rotational constants (GHz): 1.361, 0.530, 0.457